Computed heats of reaction (gas phase, 298.15 K, from a machine-learned potential, ±0.7 kcal/mol)

| reaction | ΔH (kcal/mol) |
| --- | --- |
| CC(=O)OCC(C)C#N + methane (C) ⇌ hydrogen cyanide (C#N) + CC(=O)OCC(C)C | 8.3 |
| CC(=O)OCC(C)C#N + methane (C) ⇌ ethane (CC) + CC(=O)OCCC#N | 4.1 |
| CC(=O)OCC(C)C#N + chlorine (ClCl) ⇌ CC(=O)OCC(C)(Cl)C#N + hydrogen chloride (Cl) | -25.1 |
| CC(=O)OCC(C)C#N + water (O) ⇌ CC(=O)OCC(C)C(N)=O | -18.7 |
| CC(=O)OCC(C)C#N + water (O) ⇌ acetic acid (CC(=O)O) + CC(C#N)CO | 3.1 |
| CC(=O)OCC(C)C#N + chlorine (ClCl) ⇌ CC(=O)OCC(C#N)CCl + hydrogen chloride (Cl) | -25.6 |
| OB(O)C=CCc1ccccc1 + 1,3-butadiene (C=CC=C) ⇌ OB(O)C1CC=CCC1Cc1ccccc1 | -37.0 |
| OB(O)C=CCc1ccccc1 + chlorine (ClCl) ⇌ OB(O)C=CCc1ccc(Cl)cc1 + hydrogen chloride (Cl) | -28.9 |
| OB(O)C=CCc1ccccc1 + hydrogen bromide (Br) ⇌ OB(O)C(Br)CCc1ccccc1 | -16.6 |
| OB(O)C=CCc1ccccc1 + water (O) ⇌ OB(O)CC(O)Cc1ccccc1 | -13.6 |
| OB(O)C=CCc1ccccc1 + methane (C) ⇌ CC=CB(O)O + toluene (Cc1ccccc1) | 2.7 |
| OB(O)C=CCc1ccccc1 + chlorine (ClCl) ⇌ OB(O)C=CC(Cl)c1ccccc1 + hydrogen chloride (Cl) | -28.0 |
| OB(O)C=CCc1ccccc1 + water (O) ⇌ OB(O)C(O)CCc1ccccc1 | -6.8 |
| OB(O)C=CCc1ccccc1 + hydrogen ([H][H]) ⇌ OB(O)CCCc1ccccc1 | -26.4 |
| CN(C)COB(O)O + chlorine (ClCl) ⇌ CN(CCl)COB(O)O + hydrogen chloride (Cl) | -32.3 |
| CN(C)COB(O)O + chlorine (ClCl) ⇌ CN(C)C(Cl)OB(O)O + hydrogen chloride (Cl) | -34.2 |
| CN(C)CC=Cc1ccccc1 + hydrogen ([H][H]) ⇌ CN(C)CCCc1ccccc1 | -26.7 |
| CN(C)CC=Cc1ccccc1 + water (O) ⇌ CN(C)CCC(O)c1ccccc1 | -10.4 |
| CN(C)CC=Cc1ccccc1 + nitric acid (O[N+](=O)[O-]) ⇌ CN(C)CC=Cc1cccc([N+](=O)[O-])c1 + water (O) | -30.7 |
| CN(C)CC=Cc1ccccc1 + nitric acid (O[N+](=O)[O-]) ⇌ CN(C)CC=Cc1ccc([N+](=O)[O-])cc1 + water (O) | -31.0 |
| CN(C)CC=Cc1ccccc1 + chlorine (ClCl) ⇌ CN(CCl)CC=Cc1ccccc1 + hydrogen chloride (Cl) | -34.5 |
| CN(C)CC=Cc1ccccc1 + methane (C) ⇌ C=CCN(C)C + toluene (Cc1ccccc1) | 7.3 |
| CN(C)CC=Cc1ccccc1 + methane (C) ⇌ styrene (C=Cc1ccccc1) + CCN(C)C | 5.7 |
| CN(C)CC=Cc1ccccc1 + chlorine (ClCl) ⇌ CN(C)CC=Cc1ccccc1Cl + hydrogen chloride (Cl) | -29.1 |